## Isomers, calculated (isolated molecules, 298.15 K)

### C14H16ClN (±0.03 eV)

| isomer | enthalpy above the lowest of these (eV) |
| --- | --- |
| N#Cc1ccc([C@H](Cl)CCC2CCC2)cc1 | 0.000 |
| CN(C)[C@@H]1C=C[C@H](c2ccc(Cl)cc2)C=C1 | 0.528 |
| C=C[C@H](N/C=C/C(=C)C)c1ccc(Cl)cc1 | 0.774 |
| C=CC[C@H](C=C)N/C=C\c1ccc(Cl)cc1 | 0.903 |
| C=CC/C=C\N[C@H](C=C)c1ccc(Cl)cc1 | 1.086 |
| C=C[C@H](N/C=C\C1CC1)c1ccc(Cl)cc1 | 1.350 |

### C10H16O3 (±0.01 eV)

| isomer | enthalpy above the lowest of these (eV) |
| --- | --- |
| O=C(O)[C@H]1CCC[C@H]2OCCC[C@@H]21 | 0.000 |
| O=C(O)[C@H]1CCC[C@@H]2OCCC[C@@H]21 | 0.033 |
| O=C(O)[C@H]1CCC[C@@H]2OCCC[C@H]21 | 0.071 |
| O=C(O)[C@H]1CCC[C@H]2OCCC[C@H]21 | 0.159 |

### C9H16F3N3O2S (±0.012 eV)

| isomer | enthalpy above the lowest of these (eV) |
| --- | --- |
| N[C@H]1N[C@](C(F)(F)F)(S(N)(=O)=O)C[C@@H]2CCC[C@@H]21 | 0.000 |
| N[C@H]1N[C@](C(F)(F)F)(S(N)(=O)=O)C[C@H]2CCC[C@@H]21 | 0.003 |
| N[C@H]1N[C@@](C(F)(F)F)(S(N)(=O)=O)C[C@H]2CCC[C@H]21 | 0.076 |
| N[C@H]1N[C@](C(F)(F)F)(S(N)(=O)=O)C[C@@H]2CCC[C@H]21 | 0.207 |

### C7H9NO2 (±0.009 eV)

| isomer | enthalpy above the lowest of these (eV) |
| --- | --- |
| C=C(C)CC(=O)/N=C/C=O | 0.000 |
| C=C(C)CC(=O)/N=C\C=O | 0.059 |

### C6H11BO3S (±0.009 eV)

| isomer | enthalpy above the lowest of these (eV) |
| --- | --- |
| C=C[C@H](O/C=C/SC)B(O)O | 0.000 |
| C=C[C@H](O/C=C\SC)B(O)O | 0.013 |

### C8H8F2O2 (±0.01 eV)

| isomer | enthalpy above the lowest of these (eV) |
| --- | --- |
| C#CCCOC(=O)/C=C/C(F)F | 0.000 |
| C#CCCOC(=O)/C=C\C(F)F | 0.057 |